Bond dissociation enthalpies (calculated, isolated molecules, 298.15 K, some bonds left out, ±2 kJ/mol)

COc1ccc(COP(=O)(O)OP(=O)(O)O)cc1:

bond,radicals formed,bond dissociation enthalpy (kJ/mol)
C-O,[CH3] (methyl radical) + [O]c1ccc(COP(=O)(O)OP(=O)(O)O)cc1,278.4
C-O,C[O] (methoxy radical) + O=P(O)(O)OP(=O)(O)OCc1cc[c]cc1,429.3
C-C,COc1cc[c]cc1 + [CH2]OP(=O)(O)OP(=O)(O)O,455.2
C-O,[CH2]c1ccc(OC)cc1 + [O]P(=O)(O)OP(=O)(O)O,361.1
O-P,COc1ccc(C[O])cc1 + O=[P](O)OP(=O)(O)O,496.9
O-P,COc1ccc(CO[P](=O)OP(=O)(O)O)cc1 + [OH] (hydroxyl radical),530.3
O-P,COc1ccc(CO[P](=O)O)cc1 + [O]P(=O)(O)O,519.8
O-P,COc1ccc(COP([O])(=O)O)cc1 + O=[P](O)O,520.3
O-P,COc1ccc(COP(=O)(O)O[P](=O)O)cc1 + [OH] (hydroxyl radical),529.4
C-H,[CH2]Oc1ccc(COP(=O)(O)OP(=O)(O)O)cc1 + [H] (hydrogen atom),409.7
C-H,COc1[c]cc(COP(=O)(O)OP(=O)(O)O)cc1 + [H] (hydrogen atom),472.7
C-H,COc1c[c]c(COP(=O)(O)OP(=O)(O)O)cc1 + [H] (hydrogen atom),475.4
C-H,COc1ccc([CH]OP(=O)(O)OP(=O)(O)O)cc1 + [H] (hydrogen atom),385.8
O-H,COc1ccc(COP([O])(=O)OP(=O)(O)O)cc1 + [H] (hydrogen atom),504.2
O-H,COc1ccc(COP(=O)(O)OP([O])(=O)O)cc1 + [H] (hydrogen atom),472.5

CS(=O)COP(=O)(O)OP(=O)(O)O:

bond,radicals formed,bond dissociation enthalpy (kJ/mol)
C-S,[CH3] (methyl radical) + O=[S]COP(=O)(O)OP(=O)(O)O,251.8
C-S,C[S]=O + [CH2]OP(=O)(O)OP(=O)(O)O,262.7
C-O,[CH2]S(C)=O + [O]P(=O)(O)OP(=O)(O)O,427.8
O-P,CS(=O)CO[P](=O)OP(=O)(O)O + [OH] (hydroxyl radical),542.0
O-P,CS(=O)CO[P](=O)O + [O]P(=O)(O)O,527.9
O-P,CS(=O)COP([O])(=O)O + O=[P](O)O,527.4
O-P,CS(=O)COP(=O)(O)O[P](=O)O + [OH] (hydroxyl radical),539.1
C-H,[CH2]S(=O)COP(=O)(O)OP(=O)(O)O + [H] (hydrogen atom),427.2
C-H,CS(=O)[CH]OP(=O)(O)OP(=O)(O)O + [H] (hydrogen atom),400.7
O-H,CS(=O)COP([O])(=O)OP(=O)(O)O + [H] (hydrogen atom),514.9
O-H,CS(=O)COP(=O)(O)OP([O])(=O)O + [H] (hydrogen atom),511.4

CSCOP(=O)(O)OP(=O)(O)O:

bond,radicals formed,bond dissociation enthalpy (kJ/mol)
C-S,[CH3] (methyl radical) + O=P(O)(O)OP(=O)(O)OC[S],314.7
C-S,C[S] + [CH2]OP(=O)(O)OP(=O)(O)O,324.3
C-O,[CH2]SC + [O]P(=O)(O)OP(=O)(O)O,378.5
O-P,CSC[O] + O=[P](O)OP(=O)(O)O,482.6
O-P,CSCO[P](=O)OP(=O)(O)O + [OH] (hydroxyl radical),535.2
O-P,CSCO[P](=O)O + [O]P(=O)(O)O,518.5
O-P,CSCOP([O])(=O)O + O=[P](O)O,472.4
O-P,CSCOP(=O)(O)O[P](=O)O + [OH] (hydroxyl radical),532.0
C-H,[CH2]SCOP(=O)(O)OP(=O)(O)O + [H] (hydrogen atom),399.7
C-H,CS[CH]OP(=O)(O)OP(=O)(O)O + [H] (hydrogen atom),404.9
O-H,CSCOP([O])(=O)OP(=O)(O)O + [H] (hydrogen atom),505.4
O-H,CSCOP(=O)(O)OP([O])(=O)O + [H] (hydrogen atom),464.2

C[Si](C)(C)COP(=O)(O)OP(=O)(O)O:

bond,radicals formed,bond dissociation enthalpy (kJ/mol)
C-Si,[CH3] (methyl radical) + C[Si](C)COP(=O)(O)OP(=O)(O)O,394.0
C-Si,C[Si](C)C + [CH2]OP(=O)(O)OP(=O)(O)O,384.0
C-O,[CH2][Si](C)(C)C + [O]P(=O)(O)OP(=O)(O)O,386.6
O-P,C[Si](C)(C)C[O] + O=[P](O)OP(=O)(O)O,453.0
O-P,C[Si](C)(C)CO[P](=O)OP(=O)(O)O + [OH] (hydroxyl radical),531.6
O-P,C[Si](C)(C)CO[P](=O)O + [O]P(=O)(O)O,516.2
O-P,C[Si](C)(C)COP([O])(=O)O + O=[P](O)O,514.5
O-P,C[Si](C)(C)COP(=O)(O)O[P](=O)O + [OH] (hydroxyl radical),529.2
C-H,[CH2][Si](C)(C)COP(=O)(O)OP(=O)(O)O + [H] (hydrogen atom),425.4
C-H,C[Si](C)(C)[CH]OP(=O)(O)OP(=O)(O)O + [H] (hydrogen atom),401.0
O-H,C[Si](C)(C)COP([O])(=O)OP(=O)(O)O + [H] (hydrogen atom),502.2
O-H,C[Si](C)(C)COP(=O)(O)OP([O])(=O)O + [H] (hydrogen atom),492.5

N#CCCOP(=O)(O)OP(=O)(O)O:

bond,radicals formed,bond dissociation enthalpy (kJ/mol)
C-C,[C]#N + [CH2]COP(=O)(O)OP(=O)(O)O,525.0
C-C,[CH2]C#N + [CH2]OP(=O)(O)OP(=O)(O)O,376.7
C-O,[CH2]CC#N + [O]P(=O)(O)OP(=O)(O)O,424.5
O-P,N#CCC[O] + O=[P](O)OP(=O)(O)O,504.8
O-P,N#CCCO[P](=O)OP(=O)(O)O + [OH] (hydroxyl radical),542.2
O-P,N#CCCO[P](=O)O + [O]P(=O)(O)O,534.0
O-P,N#CCCOP([O])(=O)O + O=[P](O)O,537.6
O-P,N#CCCOP(=O)(O)O[P](=O)O + [OH] (hydroxyl radical),527.5
C-H,N#C[CH]COP(=O)(O)OP(=O)(O)O + [H] (hydrogen atom),396.7
C-H,N#CC[CH]OP(=O)(O)OP(=O)(O)O + [H] (hydrogen atom),413.6
O-H,N#CCCOP([O])(=O)OP(=O)(O)O + [H] (hydrogen atom),523.1
O-H,N#CCCOP(=O)(O)OP([O])(=O)O + [H] (hydrogen atom),497.3

N#CCOP(=O)(O)OP(=O)(O)O:

bond,radicals formed,bond dissociation enthalpy (kJ/mol)
C-C,[C]#N + [CH2]OP(=O)(O)OP(=O)(O)O,488.6
C-O,[CH2]C#N + [O]P(=O)(O)OP(=O)(O)O,347.5
O-P,N#CC[O] + O=[P](O)OP(=O)(O)O,483.1
O-P,N#CCO[P](=O)OP(=O)(O)O + [OH] (hydroxyl radical),538.8
O-P,N#CCO[P](=O)O + [O]P(=O)(O)O,515.1
O-P,N#CCOP([O])(=O)O + O=[P](O)O,517.9
O-P,N#CCOP(=O)(O)O[P](=O)O + [OH] (hydroxyl radical),532.7
C-H,N#C[CH]OP(=O)(O)OP(=O)(O)O + [H] (hydrogen atom),373.9
O-H,N#CCOP([O])(=O)OP(=O)(O)O + [H] (hydrogen atom),500.4
O-H,N#CCOP(=O)(O)OP([O])(=O)O + [H] (hydrogen atom),501.9

NC(=O)COP(=O)(O)OP(=O)(O)O:

bond,radicals formed,bond dissociation enthalpy (kJ/mol)
C-N,[NH2] (amino radical) + O=[C]COP(=O)(O)OP(=O)(O)O,439.8
C-C,N[C]=O + [CH2]OP(=O)(O)OP(=O)(O)O,400.4
C-O,[CH2]C(N)=O + [O]P(=O)(O)OP(=O)(O)O,413.2
O-P,NC(=O)C[O] + O=[P](O)OP(=O)(O)O,504.6
O-P,NC(=O)CO[P](=O)OP(=O)(O)O + [OH] (hydroxyl radical),548.2
O-P,NC(=O)CO[P](=O)O + [O]P(=O)(O)O,535.0
O-P,NC(=O)COP([O])(=O)O + O=[P](O)O,533.7
O-P,NC(=O)COP(=O)(O)O[P](=O)O + [OH] (hydroxyl radical),558.7
N-H,[NH]C(=O)COP(=O)(O)OP(=O)(O)O + [H] (hydrogen atom),485.2
C-H,NC(=O)[CH]OP(=O)(O)OP(=O)(O)O + [H] (hydrogen atom),385.8
O-H,NC(=O)COP([O])(=O)OP(=O)(O)O + [H] (hydrogen atom),518.3
O-H,NC(=O)COP(=O)(O)OP([O])(=O)O + [H] (hydrogen atom),502.0

NCCOP(=O)(O)OP(=O)(O)O:

bond,radicals formed,bond dissociation enthalpy (kJ/mol)
C-N,[NH2] (amino radical) + [CH2]COP(=O)(O)OP(=O)(O)O,405.4
C-C,[CH2]N + [CH2]OP(=O)(O)OP(=O)(O)O,401.0
C-O,[CH2]CN + [O]P(=O)(O)OP(=O)(O)O,449.1
O-P,NCC[O] + O=[P](O)OP(=O)(O)O,525.3
O-P,NCCO[P](=O)OP(=O)(O)O + [OH] (hydroxyl radical),542.0
O-P,NCCO[P](=O)O + [O]P(=O)(O)O,538.5
O-P,NCCOP([O])(=O)O + O=[P](O)O,526.4
O-P,NCCOP(=O)(O)O[P](=O)O + [OH] (hydroxyl radical),540.9
N-H,[NH]CCOP(=O)(O)OP(=O)(O)O + [H] (hydrogen atom),424.7
C-H,N[CH]COP(=O)(O)OP(=O)(O)O + [H] (hydrogen atom),400.2
C-H,NC[CH]OP(=O)(O)OP(=O)(O)O + [H] (hydrogen atom),410.8
O-H,NCCOP([O])(=O)OP(=O)(O)O + [H] (hydrogen atom),483.5
O-H,NCCOP(=O)(O)OP([O])(=O)O + [H] (hydrogen atom),485.4